## Heats of reaction, calculated (isolated molecules, 298.15 K, from a machine-learned potential, ±3 kJ/mol)

reaction,type,ΔH (kJ/mol),Gibbs energy of reaction (kJ/mol)
CC(C)COC(=O)c1cccc(O)c1 + ClCl (chlorine) -> CC(C)COC(=O)c1cc(O)ccc1Cl + Cl (hydrogen chloride),chlorination of the aromatic ring,-100,-98
CC(C)c1cccc(C(=O)OCBr)c1 + O (water) -> CC(C)c1cccc(C(=O)O)c1 + OCBr,hydrolysis of the C(=O)-O bond,3,-5